## Bond dissociation enthalpy by substituent, computed (isolated molecules, 298.15 K, ±0.02 eV)

substituent: molecule; product; bond dissociation enthalpy (eV)
hydroxy: CC(=O)OC(=C=O)CO; CC(=O)OC(=C=O)[CH]O + [H]; 3.264
4-nitrophenyl: CC(=O)OC(=C=O)Cc1ccc([N+](=O)[O-])cc1; CC(=O)OC(=C=O)[CH]c1ccc([N+](=O)[O-])cc1 + [H]; 3.451
H: CC(=O)OC(C)=C=O; [CH2]C(=C=O)OC(C)=O + [H]; 3.570
fluoromethyl: CC(=O)OC(=C=O)CCF; CC(=O)OC(=C=O)[CH]CF + [H]; 3.603
carbamoyl: CC(=O)OC(=C=O)CC(N)=O; CC(=O)OC(=C=O)[CH]C(N)=O + [H]; 3.801
chloromethyl: CC(=O)OC(=C=O)CCCl; CC(=O)OC(=C=O)[CH]CCl + [H]; 3.832

carboxymethyl: O=C(O)CCc1cccc(-c2ccccc2)c1; O=C(O)CCc1[c]ccc(-c2ccccc2)c1 + [H]; 4.882
cyanomethyl: N#CCCc1cccc(-c2ccccc2)c1; N#CCCc1[c]ccc(-c2ccccc2)c1 + [H]; 4.892
oxiranyl: c1ccc(-c2cccc(CC3CO3)c2)cc1; [c]1ccc(-c2ccccc2)cc1CC1CO1 + [H]; 4.892
methyl: CCc1cccc(-c2ccccc2)c1; CCc1[c]ccc(-c2ccccc2)c1 + [H]; 4.892
H: Cc1cccc(-c2ccccc2)c1; Cc1[c]ccc(-c2ccccc2)c1 + [H]; 4.892
hydroxymethyl: OCCc1cccc(-c2ccccc2)c1; OCCc1[c]ccc(-c2ccccc2)c1 + [H]; 4.894
fluoromethyl: FCCc1cccc(-c2ccccc2)c1; FCCc1[c]ccc(-c2ccccc2)c1 + [H]; 4.901
chloro: ClCc1cccc(-c2ccccc2)c1; ClCc1[c]ccc(-c2ccccc2)c1 + [H]; 4.918

4-chlorophenyl: C=C(C)[SiH2]OCc1ccc(Cl)cc1; C=C(C)[SiH2]O[CH]c1ccc(Cl)cc1 + [H]; 3.624
phenyl: C=C(C)[SiH2]OCc1ccccc1; C=C(C)[SiH2]O[CH]c1ccccc1 + [H]; 3.643
propynyl: C=C(C)[SiH2]OCC#CC; C=C(C)[SiH2]O[CH]C#CC + [H]; 3.718
carbamoyl: C=C(C)[SiH2]OCC(N)=O; C=C(C)[SiH2]O[CH]C(N)=O + [H]; 3.892
silyl: C=C(C)[SiH2]OC[SiH3]; C=C(C)[SiH2]O[CH][SiH3] + [H]; 3.933
trimethylsilyl: C=C(C)[SiH2]OC[Si](C)(C)C; C=C(C)[SiH2]O[CH][Si](C)(C)C + [H]; 3.957
H: C=C(C)[SiH2]OC; [CH2]O[SiH2]C(=C)C + [H]; 4.186
bromo: C=C(C)[SiH2]OCBr; C=C(C)[SiH2]O[CH]Br + [H]; 4.196